## Calculated conformers (gas phase, atoms numbered as in the SMILES, hydrogens last, from a machine-learned potential, ±0.1 kcal/mol)

### C#C[C@@H]1C(=O)OC[C@H]1c1ccncc1

| conformer | shape | ΔE (kcal/mol) |
| --- | --- | --- |
| 1 | C7-C8-C9-C10 -124° | 0.00 |
| 2 | C7-C8-C9-C10 36° | 0.26 |
| 3 | C7-C8-C9-C10 119° | 0.41 |

### CO[C@@](O)([SiH3])Cc1cccs1

| conformer | shape | ΔE (kcal/mol) |
| --- | --- | --- |
| 1 | C1-O2-C3-O4 -60°; O2-C3-O4-H15 -73°; O2-C3-C6-C7 69°; C3-C6-C7-C8 101° | 0.00 |
| 2 | C1-O2-C3-O4 61°; O2-C3-O4-H15 60°; O2-C3-C6-C7 -68°; C3-C6-C7-C8 -110° | 0.92 |
| 3 | C1-O2-C3-O4 -68°; O2-C3-O4-H15 -62°; O2-C3-C6-C7 -70°; C3-C6-C7-C8 66° | 1.08 |
| 4 | C1-O2-C3-O4 63°; O2-C3-O4-H15 64°; O2-C3-C6-C7 -162°; C3-C6-C7-C8 108° | 1.47 |
| 5 | C1-O2-C3-O4 -72°; O2-C3-O4-H15 81°; O2-C3-C6-C7 -72°; C3-C6-C7-C8 -115° | 2.11 |